Computed tautomeric equilibria (isolated molecules, 298.15 K, from a machine-learned potential, ±2 kJ/mol)

| tautomer A | tautomer B | ΔH (A to B) (kJ/mol) | ΔG (A to B) (kJ/mol) | B at equilibrium (%) |
| --- | --- | --- | --- | --- |
| C=CC1CCC(=O)C(C=O)C1 | C=CC1CCC(=O)C(=CO)C1 | -13.9 | -8.7 | 97 |
| C=CC1CCC(=O)C(C=O)C1 | C=CC1CCC(O)=C(C=O)C1 | -19.8 | -15.4 | >99 |
| C=CC1CCC(=O)C(C=O)C1 | C=CC1CC=C(O)C(C=O)C1 | 34.3 | 35.2 | <1 |
| C=CC1CCC(=O)C(C=O)C1 | C=CC1CC=C(O)C(=CO)C1 | 41.5 | 44.5 | <1 |